Calculated reaction thermochemistry (isolated molecules, 298.15 K, ±1.8 kJ/mol)

reaction: type; ΔH (kJ/mol)
ammonia (N) + O=C(O)NF ⇌ NC(=O)NF + water (O): reverse of the hydrolysis of the C(=O)-N bond; -3